Calculated isomers of C7H15NO (gas phase, 298.15 K, ±0.008 eV)

| isomer | ΔH relative to the lowest isomer listed (eV) |
| --- | --- |
| NC[C@H]1CC[C@H](CO)C1 | 0.000 |
| NC[C@H]1CC[C@@H](CO)C1 | 0.005 |